**Calculated interaction energies of N#C[C@@H](N)CCl and ethylene oxide, C1CO1, N···C (gas phase, molecules kept rigid in the shapes that they have in contact, zero with the same shapes far apart, ±0.1 kcal/mol)**

distance (Å),interaction energy (kcal/mol)
2.80,-5.0
3.00,-7.3
3.20,-7.9
3.40,-7.6
3.60,-6.8
3.90,-5.5
4.20,-4.3
4.70,-2.9
5.20,-1.9
6.20,-0.9
7.20,-0.5
9.20,-0.2